Conformers, calculated (isolated molecules, atoms numbered as in the SMILES, hydrogens last, machine-learned potential, ±0.1 kcal/mol)

**CCC[C@H](CN)SC**

conformer	shape	ΔE (kcal/mol)
1	C1-C2-C3-C4 177°; C2-C3-C4-C5 -177°; C3-C4-C5-N6 170°; C4-C5-N6-H19 61°; C3-C4-S7-C8 52°	0.00
2	C1-C2-C3-C4 59°; C2-C3-C4-C5 180°; C3-C4-C5-N6 170°; C4-C5-N6-H19 61°; C3-C4-S7-C8 54°	0.00
3	C1-C2-C3-C4 -174°; C2-C3-C4-C5 -56°; C3-C4-C5-N6 -55°; C4-C5-N6-H19 -61°; C3-C4-S7-C8 -166°	0.18
4	C1-C2-C3-C4 -178°; C2-C3-C4-C5 -164°; C3-C4-C5-N6 -180°; C4-C5-N6-H19 70°; C3-C4-S7-C8 -137°	0.29
5	C1-C2-C3-C4 -59°; C2-C3-C4-C5 -56°; C3-C4-C5-N6 -55°; C4-C5-N6-H19 -179°; C3-C4-S7-C8 -166°	0.51

**CCC[C@H](CN)c1ccc(C)cc1**

conformer	shape	ΔE (kcal/mol)
1	C1-C2-C3-C4 178°; C2-C3-C4-C5 -175°; C3-C4-C5-N6 173°; C4-C5-N6-H24 180°; C3-C4-C7-C8 59°	0.00
2	C1-C2-C3-C4 62°; C2-C3-C4-C5 -179°; C3-C4-C5-N6 178°; C4-C5-N6-H24 -61°; C3-C4-C7-C8 61°	0.27
3	C1-C2-C3-C4 178°; C2-C3-C4-C5 -172°; C3-C4-C5-N6 -64°; C4-C5-N6-H24 -58°; C3-C4-C7-C8 41°	1.06
4	C1-C2-C3-C4 178°; C2-C3-C4-C5 -176°; C3-C4-C5-N6 63°; C4-C5-N6-H24 -61°; C3-C4-C7-C8 60°	1.11
5	C1-C2-C3-C4 -57°; C2-C3-C4-C5 -60°; C3-C4-C5-N6 177°; C4-C5-N6-H24 -179°; C3-C4-C7-C8 -120°	1.21

**CCC[C@H](CN)c1ccc(OC)cc1**

conformer	shape	ΔE (kcal/mol)
1	C1-C2-C3-C4 179°; C2-C3-C4-C5 -176°; C3-C4-C5-N6 174°; C4-C5-N6-H25 180°; C3-C4-C7-C8 -124°	0.00
2	C1-C2-C3-C4 61°; C2-C3-C4-C5 -179°; C3-C4-C5-N6 174°; C4-C5-N6-H25 62°; C3-C4-C7-C8 -123°	0.22
3	C1-C2-C3-C4 179°; C2-C3-C4-C5 -173°; C3-C4-C5-N6 63°; C4-C5-N6-H25 71°; C3-C4-C7-C8 -120°	1.21
4	C1-C2-C3-C4 62°; C2-C3-C4-C5 179°; C3-C4-C5-N6 62°; C4-C5-N6-H25 168°; C3-C4-C7-C8 56°	1.45
5	C1-C2-C3-C4 60°; C2-C3-C4-C5 -176°; C3-C4-C5-N6 -66°; C4-C5-N6-H25 -57°; C3-C4-C7-C8 -142°	1.47

**CCC[C@H](F)CN**

conformer	shape	ΔE (kcal/mol)
1	C1-C2-C3-C4 179°; C2-C3-C4-F5 -62°; C3-C4-C6-N7 178°; C4-C6-N7-H18 62°	0.00
2	C1-C2-C3-C4 -64°; C2-C3-C4-F5 -57°; C3-C4-C6-N7 -178°; C4-C6-N7-H18 -61°	0.35
3	C1-C2-C3-C4 -65°; C2-C3-C4-F5 -59°; C3-C4-C6-N7 177°; C4-C6-N7-H18 61°	0.42
4	C1-C2-C3-C4 174°; C2-C3-C4-F5 -176°; C3-C4-C6-N7 57°; C4-C6-N7-H18 54°	0.76
5	C1-C2-C3-C4 -175°; C2-C3-C4-F5 61°; C3-C4-C6-N7 -179°; C4-C6-N7-H18 60°	0.87

19
CCC[C@H](F)CN conformer 1, 0.00 kcal/mol
C -2.2512 -1.9388 0.1297
C -0.8968 -1.3881 0.5507
C -0.5139 -0.1464 -0.2414
C 0.8193 0.4369 0.1610
F 0.7473 0.8349 1.5028
C 1.2194 1.6493 -0.6552
N 2.4736 2.2756 -0.2708
H -3.0352 -1.1966 0.2817
H -2.5156 -2.8265 0.7017
H -2.2512 -2.2086 -0.9268
H -0.9072 -1.1432 1.6130
H -0.1280 -2.1523 0.4132
H -0.4715 -0.3858 -1.3077
H -1.2784 0.6253 -0.1182
H 1.6043 -0.3244 0.1177
H 0.4239 2.3920 -0.5736
H 1.2782 1.3550 -1.7043
H 3.2406 1.6258 -0.3848
H 2.4424 2.5160 0.7113

19
CCC[C@H](F)CN conformer 2, 0.35 kcal/mol
C -1.9567 1.0953 -1.2222
C -1.1402 1.5888 -0.0352
C 0.2549 0.9759 0.0385
C 0.2511 -0.5192 0.2572
F -0.4621 -0.7944 1.4359
C 1.6292 -1.1084 0.4212
N 1.5306 -2.5540 0.5783
H -1.4232 1.2651 -2.1588
H -2.9105 1.6171 -1.2820
H -2.1710 0.0301 -1.1477
H -1.0373 2.6732 -0.0944
H -1.6693 1.3751 0.8936
H 0.7960 1.1758 -0.8907
H 0.8214 1.4395 0.8490
H -0.2750 -1.0462 -0.5394
H 2.1192 -0.5984 1.2592
H 2.2023 -0.8920 -0.4814
H 0.9941 -2.7638 1.4098
H 2.4464 -2.9596 0.7090

19
CCC[C@H](F)CN conformer 3, 0.42 kcal/mol
C -2.2228 -0.1706 -1.1593
C -1.6039 -1.0776 -0.1042
C -0.5578 -0.3780 0.7580
C 0.6730 0.0678 0.0029
F 1.2708 -1.0574 -0.5815
C 1.7066 0.7311 0.8909
N 2.9397 1.1252 0.2301
H -2.6577 0.7196 -0.7025
H -3.0124 -0.6860 -1.7033
H -1.4844 0.1560 -1.8907
H -2.3889 -1.4575 0.5510
H -1.1487 -1.9454 -0.5823
H -0.9993 0.5060 1.2274
H -0.2350 -1.0412 1.5634
H 0.4141 0.7316 -0.8257
H 1.9542 0.0429 1.7009
H 1.2519 1.6125 1.3463
H 2.7497 1.8011 -0.4986
H 3.3508 0.3198 -0.2227

19
CCC[C@H](F)CN conformer 4, 0.76 kcal/mol
C 0.4272 1.0074 2.3973
C -0.2728 0.7483 1.0710
C 0.0520 -0.6345 0.5202
C -0.7353 -0.9829 -0.7226
F -0.4127 -2.2998 -1.0768
C -0.4708 -0.1088 -1.9365
N 0.9101 -0.0408 -2.3859
H 1.5090 0.9377 2.2842
H 0.1933 1.9976 2.7845
H 0.1244 0.2734 3.1439
H 0.0194 1.5153 0.3507
H -1.3538 0.8434 1.2010
H -0.1647 -1.3911 1.2763
H 1.1189 -0.7119 0.2991
H -1.8064 -0.9761 -0.5027
H -1.0780 -0.4924 -2.7565
H -0.8245 0.9011 -1.7260
H 1.2671 -0.9752 -2.5365
H 1.4975 0.3895 -1.6847